Computed isomers (isolated molecules, 298.15 K):

C5H8BrNO (±0.4 kcal/mol)

isomer	ΔH relative to the lowest isomer listed (kcal/mol)
N#CC[C@H](Br)CCO	0.0
CC(=O)C/N=C/CBr	8.4
CC(=O)C[C@H]1C[N@@]1Br	37.7
C=CC/C(CBr)=N\O	41.5
O=N[C@H](CBr)C1CC1	64.9
C=C[C@]1(NO)C[C@H]1Br	65.1

C11H7N3O2S (±0.7 kcal/mol)

isomer	ΔH relative to the lowest isomer listed (kcal/mol)
O=C(Cc1nccs1)c1ncc2cocc2n1	0.0
N#Cc1nccnc1S(=O)(=O)c1ccccc1	3.8

C11H13N3O3 (±0.7 kcal/mol)

isomer	ΔH relative to the lowest isomer listed (kcal/mol)
CC(C)(C)c1cc(C(=O)Nc2cnco2)no1	0.0
CC(=O)N[C@H]1CCc2cnccc2[C@H]1[N+](=O)[O-]	16.3
O=C(C[C@H]1CNC[C@@H]1[N+](=O)[O-])c1ccccn1	38.7
O=[N+]([O-])c1cnc2c(n1)[C@H]1COCC[C@@H]1CC2	40.2
COC(=O)[C@H]1C[C@H]1N(O)/C=C/c1cncnc1	41.2

C7H11BO4 (±0.2 kcal/mol)

isomer	ΔH relative to the lowest isomer listed (kcal/mol)
O=C(O)C/C(=C\B(O)O)C1CC1	0.0
O=C(O)C/C(=C/B(O)O)C1CC1	1.2

C5H8N2O3 (±0.5 kcal/mol)

isomer	ΔH relative to the lowest isomer listed (kcal/mol)
COC(=O)C[C@](N)(O)C#N	0.0
COC(=O)N1C[C@H]1C(N)=O	5.5
COCOC(=O)NCC#N	7.4
CN1C[C@H]([N+](=O)[O-])CC1=O	50.9
NCC(=O)/C=C\C[N+](=O)[O-]	77.2
COCC[C@H](C#N)[N+](=O)[O-]	83.5
COC/C=C/C=N/[N+](=O)[O-]	109.1
C=CC/C(C[N+](=O)[O-])=N\O	109.8

C4H7N3O2S (±0.5 kcal/mol)

isomer	ΔH relative to the lowest isomer listed (kcal/mol)
CS(=O)(=O)Cc1nc[nH]n1	0.0
NS(=O)(=O)Cc1ccn[nH]1	0.3
Cn1ccc(S(N)(=O)=O)n1	9.6
CC[C@](O)(S)c1nnno1	38.5